Bonds broken and formed, computed (isolated molecules, 298.15 K, bond dissociation enthalpies in kcal/mol, ±0.5 kcal/mol):

C=CCC(C)N(C)C + N (ammonia) → C=CCC(N)N(C)C + C (methane): ΔH 2.0 kcal/mol
  broken: C-C in C=CCC(C)N(C)C 80.5, N-H in N (ammonia) 107.2
  formed: C-N in C=CCC(N)N(C)C 81.0, C-H in C (methane) 104.7